# Calculated bonds broken and formed (isolated molecules, 298.15 K, bond dissociation enthalpies in kJ/mol, ±1.8 kJ/mol)

CC#CCC=N + water (O) → methanol (CO) + C#CCC=N
Broken: C-C in CC#CCC=N 527.7, O-H in water (O) 496.4
Formed: C-O in methanol (CO) 384.1, C-H in C#CCC=N 558.9
ΔH = 1024.1 - 943.0 = 81.1 kJ/mol